Effects of one substituent (computed, isolated molecules, 298.15 K, from a machine-learned potential, ±0.02 eV)

Bond dissociation enthalpy:

substituent: molecule; product; bond dissociation enthalpy (eV)
acetamido: CC(=O)NC1CCN(C#N)C(=O)C1; CC(=O)NC1[CH]C(=O)N(C#N)CC1 + [H]; 4.076
tert-butyl: CC(C)(C)C1CCN(C#N)C(=O)C1; CC(C)(C)C1[CH]C(=O)N(C#N)CC1 + [H]; 4.012
isopropyl: CC(C)C1CCN(C#N)C(=O)C1; CC(C)C1[CH]C(=O)N(C#N)CC1 + [H]; 4.039
mercapto: N#CN1CCC(S)CC1=O; N#CN1CCC(S)[CH]C1=O + [H]; 4.010
cyclopropyl: N#CN1CCC(C2CC2)CC1=O; N#CN1CCC(C2CC2)[CH]C1=O + [H]; 4.047
hydroxymethyl: N#CN1CCC(CO)CC1=O; N#CN1CCC(CO)[CH]C1=O + [H]; 4.063
fluoro: N#CN1CCC(F)CC1=O; N#CN1CCC(F)[CH]C1=O + [H]; 4.162
ethynyl: C#CC1CCN(C#N)C(=O)C1; C#CC1[CH]C(=O)N(C#N)CC1 + [H]; 4.111
methylsulfonyl: CS(=O)(=O)C1CCN(C#N)C(=O)C1; CS(=O)(=O)C1[CH]C(=O)N(C#N)CC1 + [H]; 4.056
chloro: N#CN1CCC(Cl)CC1=O; N#CN1CCC(Cl)[CH]C1=O + [H]; 4.069
methoxy: COC1CCN(C#N)C(=O)C1; COC1[CH]C(=O)N(C#N)CC1 + [H]; 4.092
amino: N#CN1CCC(N)CC1=O; N#CN1CCC(N)[CH]C1=O + [H]; 4.106
carbamoyl: N#CN1CCC(C(N)=O)CC1=O; N#CN1CCC(C(N)=O)[CH]C1=O + [H]; 4.035
cyano: N#CC1CCN(C#N)C(=O)C1; N#CC1[CH]C(=O)N(C#N)CC1 + [H]; 4.126
trifluoromethyl: N#CN1CCC(C(F)(F)F)CC1=O; N#CN1CCC(C(F)(F)F)[CH]C1=O + [H]; 4.103
hydroxy: N#CN1CCC(O)CC1=O; N#CN1CCC(O)[CH]C1=O + [H]; 4.132
dimethylamino: CN(C)C1CCN(C#N)C(=O)C1; CN(C)C1[CH]C(=O)N(C#N)CC1 + [H]; 4.091
nitro: N#CN1CCC([N+](=O)[O-])CC1=O; N#CN1CCC([N+](=O)[O-])[CH]C1=O + [H]; 4.153
bromo: N#CN1CCC(Br)CC1=O; N#CN1CCC(Br)[CH]C1=O + [H]; 3.996
formyl: N#CN1CCC(C=O)CC1=O; N#CN1CCC(C=O)[CH]C1=O + [H]; 4.038
carboxy: N#CN1CCC(C(=O)O)CC1=O; N#CN1CCC(C(=O)O)[CH]C1=O + [H]; 4.059
methyl: CC1CCN(C#N)C(=O)C1; CC1[CH]C(=O)N(C#N)CC1 + [H]; 4.092
ethyl: CCC1CCN(C#N)C(=O)C1; CCC1[CH]C(=O)N(C#N)CC1 + [H]; 4.046
H: N#CN1CCCCC1=O; N#CN1CCC[CH]C1=O + [H]; 4.027
methoxycarbonyl: COC(=O)C1CCN(C#N)C(=O)C1; COC(=O)C1[CH]C(=O)N(C#N)CC1 + [H]; 4.054
vinyl: C=CC1CCN(C#N)C(=O)C1; C=CC1[CH]C(=O)N(C#N)CC1 + [H]; 4.062
aminomethyl: N#CN1CCC(CN)CC1=O; N#CN1CCC(CN)[CH]C1=O + [H]; 4.051
benzyl: N#CN1CCC(Cc2ccccc2)CC1=O; N#CN1CCC(Cc2ccccc2)[CH]C1=O + [H]; 4.082
phenyl: N#CN1CCC(c2ccccc2)CC1=O; N#CN1CCC(c2ccccc2)[CH]C1=O + [H]; 4.028
acetoxy: CC(=O)OC1CCN(C#N)C(=O)C1; CC(=O)OC1[CH]C(=O)N(C#N)CC1 + [H]; 4.156
acetyl: CC(=O)C1CCN(C#N)C(=O)C1; CC(=O)C1[CH]C(=O)N(C#N)CC1 + [H]; 4.010
methylthio: CSC1CCN(C#N)C(=O)C1; CSC1[CH]C(=O)N(C#N)CC1 + [H]; 4.033

Hydrogenation of the C=O bond with [H][H]:

substituent: molecule; product; reaction enthalpy (eV)
cyanomethyl: N#CCCC(=O)Cc1ccc(F)cc1; N#CCCC(O)Cc1ccc(F)cc1; -0.719
isopropyl: CC(C)CC(=O)Cc1ccc(F)cc1; CC(C)CC(O)Cc1ccc(F)cc1; -0.627
silyl: O=C(C[SiH3])Cc1ccc(F)cc1; OC(C[SiH3])Cc1ccc(F)cc1; -0.588
H: CC(=O)Cc1ccc(F)cc1; CC(O)Cc1ccc(F)cc1; -0.669
acetoxy: CC(=O)OCC(=O)Cc1ccc(F)cc1; CC(=O)OCC(O)Cc1ccc(F)cc1; -0.752
amino: NCC(=O)Cc1ccc(F)cc1; NCC(O)Cc1ccc(F)cc1; -0.717

Proton affinity:

substituent: molecule; product; proton affinity (eV)
methylthio: CSC(N)(O)CO; CSC([NH3+])(O)CO; 9.333
silyl: NC(O)([SiH3])CO; [NH3+]C(O)([SiH3])CO; 9.492
4-aminophenyl: Nc1ccc(C(N)(O)CO)cc1; Nc1ccc(C([NH3+])(O)CO)cc1; 9.825
aminomethyl: NCC(N)(O)CO; NCC([NH3+])(O)CO; 9.760
methyl: CC(N)(O)CO; CC([NH3+])(O)CO; 9.552
H: NC(O)CO; [NH3+]C(O)CO; 9.397
acetoxy: CC(=O)OC(N)(O)CO; CC(=O)OC([NH3+])(O)CO; 9.373